Computed conformers (gas phase, atoms numbered as in the SMILES, hydrogens last, machine-learned potential, ±0.4 kJ/mol)

Cc1ccc(OCCC#C[C@@H]2S[C@H](B(O)O)C[C@@H]3CS[C@@H]32)c(F)c1

{"conformer": "1", "shape": "C4-C5-O6-C7 -1°; C5-O6-C7-C8 -178°; O6-C7-C8-C9 179°; S12-C13-B14-O15 176°; C13-B14-O15-H36 -179°", "relative_energy_kj_per_mol": 0.00}
{"conformer": "2", "shape": "C4-C5-O6-C7 128°; C5-O6-C7-C8 -115°; O6-C7-C8-C9 68°; S12-C13-B14-O15 43°; C13-B14-O15-H36 -5°", "relative_energy_kj_per_mol": 4.51}
{"conformer": "3", "shape": "C4-C5-O6-C7 -2°; C5-O6-C7-C8 -178°; O6-C7-C8-C9 180°; S12-C13-B14-O15 93°; C13-B14-O15-H36 -178°", "relative_energy_kj_per_mol": 15.12}
{"conformer": "4", "shape": "C4-C5-O6-C7 -5°; C5-O6-C7-C8 -78°; O6-C7-C8-C9 178°; S12-C13-B14-O15 59°; C13-B14-O15-H36 -177°", "relative_energy_kj_per_mol": 26.82}
{"conformer": "5", "shape": "C4-C5-O6-C7 7°; C5-O6-C7-C8 77°; O6-C7-C8-C9 180°; S12-C13-B14-O15 -123°; C13-B14-O15-H36 -180°", "relative_energy_kj_per_mol": 27.60}

Cc1ccc(OCCC#C[C@@H]2S[C@H](B(O)O)C[C@@H]3CS[C@H]32)c(F)c1

{"conformer": "1", "shape": "C4-C5-O6-C7 2°; C5-O6-C7-C8 179°; O6-C7-C8-C9 -179°; S12-C13-B14-O15 -146°; C13-B14-O15-H36 -178°; C10 on C11 equatorial; B14 on C13 equatorial; C19 on C18 equatorial; S20 on C21 equatorial", "relative_energy_kj_per_mol": 0.00}
{"conformer": "2", "shape": "C4-C5-O6-C7 26°; C5-O6-C7-C8 107°; O6-C7-C8-C9 -66°; S12-C13-B14-O15 44°; C13-B14-O15-H36 -5°; C10 on C11 equatorial; B14 on C13 equatorial; C19 on C18 equatorial; S20 on C21 equatorial", "relative_energy_kj_per_mol": 12.22}
{"conformer": "3", "shape": "C4-C5-O6-C7 -1°; C5-O6-C7-C8 -180°; O6-C7-C8-C9 179°; S12-C13-B14-O15 -177°; C13-B14-O15-H36 -179°; C10 on C11 equatorial; B14 on C13 equatorial; C19 on C18 equatorial; S20 on C21 equatorial", "relative_energy_kj_per_mol": 21.51}
{"conformer": "4", "shape": "C4-C5-O6-C7 17°; C5-O6-C7-C8 164°; O6-C7-C8-C9 -59°; S12-C13-B14-O15 -110°; C13-B14-O15-H36 179°; C10 on C11 equatorial; B14 on C13 equatorial; C19 on C18 equatorial; S20 on C21 equatorial", "relative_energy_kj_per_mol": 22.70}
{"conformer": "5", "shape": "C4-C5-O6-C7 1°; C5-O6-C7-C8 177°; O6-C7-C8-C9 -67°; S12-C13-B14-O15 73°; C13-B14-O15-H36 -178°; C10 on C11 equatorial; B14 on C13 equatorial; C19 on C18 equatorial; S20 on C21 equatorial", "relative_energy_kj_per_mol": 26.47}

Cc1ccc(OCCC#C[C@@H]2S[C@H](B(O)O)C[C@H]3CS[C@@H]32)c(F)c1

{"conformer": "1", "shape": "C4-C5-O6-C7 -120°; C5-O6-C7-C8 67°; O6-C7-C8-C9 -74°; S12-C13-B14-O15 24°; C13-B14-O15-H36 -11°; C10 on C11 axial; B14 on C13 axial; C19 on C18 equatorial; S20 on C21 equatorial", "relative_energy_kj_per_mol": 0.00}
{"conformer": "2", "shape": "C4-C5-O6-C7 3°; C5-O6-C7-C8 78°; O6-C7-C8-C9 178°; S12-C13-B14-O15 -155°; C13-B14-O15-H36 -176°; C10 on C11 axial; B14 on C13 axial; C19 on C18 equatorial; S20 on C21 equatorial", "relative_energy_kj_per_mol": 3.25}
{"conformer": "3", "shape": "C4-C5-O6-C7 67°; C5-O6-C7-C8 67°; O6-C7-C8-C9 -75°; S12-C13-B14-O15 31°; C13-B14-O15-H36 -13°; C10 on C11 axial; B14 on C13 axial; C19 on C18 equatorial; S20 on C21 equatorial", "relative_energy_kj_per_mol": 15.13}
{"conformer": "4", "shape": "C4-C5-O6-C7 4°; C5-O6-C7-C8 78°; O6-C7-C8-C9 -177°; S12-C13-B14-O15 33°; C13-B14-O15-H36 -13°; C10 on C11 axial; B14 on C13 axial; C19 on C18 equatorial; S20 on C21 equatorial", "relative_energy_kj_per_mol": 18.77}
{"conformer": "5", "shape": "C4-C5-O6-C7 -1°; C5-O6-C7-C8 -180°; O6-C7-C8-C9 171°; S12-C13-B14-O15 -135°; C13-B14-O15-H36 -176°; C10 on C11 axial; B14 on C13 axial; C19 on C18 equatorial; S20 on C21 equatorial", "relative_energy_kj_per_mol": 27.60}